Conformers, calculated (isolated molecules, atoms numbered as in the SMILES, hydrogens last, from a machine-learned potential, ±0.1 kcal/mol)

C[Si](C)(CNO)N1C[C@@H](C(N)=O)C[C@H]2CCCC[C@H]2C1:

conformer: shape | energy above the lowest (kcal/mol)
- 1: C1-Si2-C4-N5 -43°; Si2-C4-N5-O6 -180°; C4-N5-O6-H30 122°; C1-Si2-N7-C8 20°; C8-C9-C10-N11 74°; C13 on C14 equatorial; C20 on C19 axial | 0.00
- 2: C1-Si2-C4-N5 162°; Si2-C4-N5-O6 -171°; C4-N5-O6-H30 -123°; C1-Si2-N7-C8 -40°; C8-C9-C10-N11 -79°; C13 on C14 axial; C20 on C19 equatorial | 1.59
- 3: C1-Si2-C4-N5 -70°; Si2-C4-N5-O6 160°; C4-N5-O6-H30 125°; C1-Si2-N7-C8 14°; C8-C9-C10-N11 -139°; C13 on C14 equatorial; C20 on C19 axial | 1.64
- 4: C1-Si2-C4-N5 -54°; Si2-C4-N5-O6 -177°; C4-N5-O6-H30 -131°; C1-Si2-N7-C8 58°; C8-C9-C10-N11 68°; C13 on C14 axial; C20 on C19 equatorial | 2.82
- 5: C1-Si2-C4-N5 -64°; Si2-C4-N5-O6 -176°; C4-N5-O6-H30 -125°; C1-Si2-N7-C8 179°; C8-C9-C10-N11 92°; C13 on C14 equatorial; C20 on C19 axial | 4.11

C[Si](C)(CNO)c1ncc(/N=C/c2nccs2)cn1:

- 1: C1-Si2-C4-N5 61°; Si2-C4-N5-O6 177°; C4-N5-O6-H29 124°; C1-Si2-C7-N8 -115°; C9-C10-N11-C12 -144° | 0.00
- 2: C1-Si2-C4-N5 -180°; Si2-C4-N5-O6 -174°; C4-N5-O6-H29 -124°; C1-Si2-C7-N8 -141°; C9-C10-N11-C12 142° | 0.01
- 3: C1-Si2-C4-N5 -179°; Si2-C4-N5-O6 174°; C4-N5-O6-H29 125°; C1-Si2-C7-N8 139°; C9-C10-N11-C12 43°; hydrogen bond N5-H···N8 2.29 Å | 0.06
- 4: C1-Si2-C4-N5 -179°; Si2-C4-N5-O6 -84°; C4-N5-O6-H29 91°; C1-Si2-C7-N8 -174°; C9-C10-N11-C12 141°; hydrogen bond O6-H···N8 1.98 Å | 1.33
- 5: C1-Si2-C4-N5 -175°; Si2-C4-N5-O6 175°; C4-N5-O6-H29 122°; C1-Si2-C7-N8 -68°; C9-C10-N11-C12 140° | 1.98

C[Si](C)(CNO)c1ncc(/N=C\c2nccs2)cn1:

- 1: C1-Si2-C4-N5 61°; Si2-C4-N5-O6 177°; C4-N5-O6-H29 124°; C1-Si2-C7-N8 -112°; C9-C10-N11-C12 92°; hydrogen bond N5-H···N8 2.30 Å | 0.00
- 2: C1-Si2-C4-N5 -60°; Si2-C4-N5-O6 -175°; C4-N5-O6-H29 -125°; C1-Si2-C7-N8 110°; C9-C10-N11-C12 93° | 0.07
- 3: C1-Si2-C4-N5 71°; Si2-C4-N5-O6 90°; C4-N5-O6-H29 -88°; C1-Si2-C7-N8 75°; C9-C10-N11-C12 91°; hydrogen bond O6-H···N19 1.87 Å | 1.33
- 4: C1-Si2-C4-N5 -61°; Si2-C4-N5-O6 -175°; C4-N5-O6-H29 -125°; C1-Si2-C7-N8 111°; C9-C10-N11-C12 95°; hydrogen bond N5-H···N8 2.28 Å | 2.53
- 5: C1-Si2-C4-N5 -180°; Si2-C4-N5-O6 -82°; C4-N5-O6-H29 93°; C1-Si2-C7-N8 180°; C9-C10-N11-C12 72°; hydrogen bond O6-H···N8 2.01 Å | 3.48